**Conformers (computed, isolated molecules, atoms numbered as in the SMILES, hydrogens last, ±0.4 kJ/mol)**

**CC(=O)N[C@H]1CCC[C@@H]2C[C@@]2(CCCc2ncco2)C1**

| conformer | shape | energy above the lowest (kJ/mol) |
| --- | --- | --- |
| 1 | C1-C2-N4-C5 178°; C2-N4-C5-C6 92°; C10-C11-C12-C13 86°; C11-C12-C13-C14 161°; C12-C13-C14-C15 -66° | 0.00 |
| 2 | C1-C2-N4-C5 177°; C2-N4-C5-C6 153°; C10-C11-C12-C13 100°; C11-C12-C13-C14 -50°; C12-C13-C14-C15 -62° | 6.12 |
| 3 | C1-C2-N4-C5 178°; C2-N4-C5-C6 152°; C10-C11-C12-C13 97°; C11-C12-C13-C14 -64°; C12-C13-C14-C15 -67° | 7.17 |
| 4 | C1-C2-N4-C5 175°; C2-N4-C5-C6 146°; C10-C11-C12-C13 80°; C11-C12-C13-C14 179°; C12-C13-C14-C15 178° | 11.23 |
| 5 | C1-C2-N4-C5 177°; C2-N4-C5-C6 149°; C10-C11-C12-C13 99°; C11-C12-C13-C14 -57°; C12-C13-C14-C15 178° | 12.53 |

**CC(=O)N[C@H]1CCC[C@H]2C[C@H]21**

| conformer | shape | energy above the lowest (kJ/mol) |
| --- | --- | --- |
| 1 | C1-C2-N4-C5 -180°; C2-N4-C5-C6 81° | 0.00 |
| 2 | C1-C2-N4-C5 178°; C2-N4-C5-C6 75° | 2.83 |
| 3 | C1-C2-N4-C5 173°; C2-N4-C5-C6 149° | 3.36 |
| 4 | C1-C2-N4-C5 177°; C2-N4-C5-C6 167° | 7.67 |
| 5 | C1-C2-N4-C5 10°; C2-N4-C5-C6 86° | 11.61 |

**CC(=O)N[C@H]1CCC[C@H]2C[C@@H]21**

| conformer | shape | energy above the lowest (kJ/mol) |
| --- | --- | --- |
| 1 | C1-C2-N4-C5 179°; C2-N4-C5-C6 72° | 0.00 |
| 2 | C1-C2-N4-C5 -175°; C2-N4-C5-C6 -59° | 2.14 |
| 3 | C1-C2-N4-C5 175°; C2-N4-C5-C6 153° | 4.80 |
| 4 | C1-C2-N4-C5 -12°; C2-N4-C5-C6 171° | 9.97 |
| 5 | C1-C2-N4-C5 8°; C2-N4-C5-C6 77° | 11.04 |

**CC(=O)N[C@H]1CCC[C@@H]2C[C@@H]21**

| conformer | shape | energy above the lowest (kJ/mol) |
| --- | --- | --- |
| 1 | C1-C2-N4-C5 -178°; C2-N4-C5-C6 78° | 0.00 |
| 2 | C1-C2-N4-C5 -174°; C2-N4-C5-C6 81° | 2.86 |
| 3 | C1-C2-N4-C5 177°; C2-N4-C5-C6 159° | 3.64 |
| 4 | C1-C2-N4-C5 -178°; C2-N4-C5-C6 -68° | 7.66 |
| 5 | C1-C2-N4-C5 12°; C2-N4-C5-C6 88° | 12.63 |

**CC(=O)N[C@H]1CCC[C@H]2CC[C@H](CCc3ccccc3)S[C@@H]21**

| conformer | shape | energy above the lowest (kJ/mol) |
| --- | --- | --- |
| 1 | C1-C2-N4-C5 173°; C2-N4-C5-C6 78°; C11-C12-C13-C14 65°; C12-C13-C14-C15 177°; C13-C14-C15-C16 79°; N4 on C5 equatorial; C10 on C9 equatorial; S21 on C22 equatorial; C8 on C9 equatorial; C13 on C12 equatorial; C5 on C22 equatorial | 0.00 |
| 2 | C1-C2-N4-C5 -169°; C2-N4-C5-C6 -70°; C11-C12-C13-C14 76°; C12-C13-C14-C15 -73°; C13-C14-C15-C16 -60°; N4 on C5 equatorial; C10 on C9 equatorial; S21 on C22 equatorial; C8 on C9 equatorial; C13 on C12 equatorial; C5 on C22 equatorial | 7.31 |
| 3 | C1-C2-N4-C5 170°; C2-N4-C5-C6 79°; C11-C12-C13-C14 -63°; C12-C13-C14-C15 -78°; C13-C14-C15-C16 -60°; N4 on C5 equatorial; C10 on C9 equatorial; S21 on C22 equatorial; C8 on C9 equatorial; C13 on C12 equatorial; C5 on C22 equatorial | 7.41 |
| 4 | C1-C2-N4-C5 3°; C2-N4-C5-C6 94°; C11-C12-C13-C14 -75°; C12-C13-C14-C15 64°; C13-C14-C15-C16 -114°; N4 on C5 equatorial; C10 on C9 equatorial; S21 on C22 equatorial; C8 on C9 equatorial; C13 on C12 equatorial; C5 on C22 equatorial | 15.99 |
| 5 | C1-C2-N4-C5 172°; C2-N4-C5-C6 81°; C11-C12-C13-C14 176°; C12-C13-C14-C15 -58°; C13-C14-C15-C16 101° | 16.88 |

**CC(=O)N[C@H]1CCC[C@H]2CC[C@@H](CCc3ccccc3)S[C@H]21**

| conformer | shape | energy above the lowest (kJ/mol) |
| --- | --- | --- |
| 1 | C1-C2-N4-C5 -178°; C2-N4-C5-C6 80°; C11-C12-C13-C14 -65°; C12-C13-C14-C15 -58°; C13-C14-C15-C16 -69°; N4 on C5 equatorial; C10 on C9 equatorial; S21 on C22 axial; C8 on C9 axial; C13 on C12 equatorial; C5 on C22 equatorial | 0.00 |
| 2 | C1-C2-N4-C5 174°; C2-N4-C5-C6 159°; C11-C12-C13-C14 -64°; C12-C13-C14-C15 -55°; C13-C14-C15-C16 -65°; N4 on C5 equatorial; C10 on C9 equatorial; S21 on C22 axial; C8 on C9 axial; C13 on C12 equatorial; C5 on C22 equatorial | 2.18 |
| 3 | C1-C2-N4-C5 170°; C2-N4-C5-C6 162°; C11-C12-C13-C14 -68°; C12-C13-C14-C15 -178°; C13-C14-C15-C16 89°; N4 on C5 equatorial; C10 on C9 equatorial; S21 on C22 axial; C8 on C9 axial; C13 on C12 equatorial; C5 on C22 equatorial | 4.30 |
| 4 | C1-C2-N4-C5 -12°; C2-N4-C5-C6 147°; C11-C12-C13-C14 -64°; C12-C13-C14-C15 -55°; C13-C14-C15-C16 -64°; N4 on C5 equatorial; C10 on C9 equatorial; S21 on C22 axial; C8 on C9 axial; C13 on C12 equatorial; C5 on C22 equatorial | 17.00 |
| 5 | C1-C2-N4-C5 173°; C2-N4-C5-C6 157°; C11-C12-C13-C14 -178°; C12-C13-C14-C15 178°; C13-C14-C15-C16 -85° | 21.34 |